Computed electron affinities of radicals (gas phase, 298.15 K, from a machine-learned potential, ±0.02 eV):

radical: anion; electron affinity (eV)
- FC1=CN=C[N]1: Fc1cnc[n-]1; 2.706
- N#C[CH]c1cnc[nH]1: N#C[CH-]c1cnc[nH]1; 1.842
- N#CCC1=CN=C[N]1: N#CCc1cnc[n-]1; 3.106
- N#Cc1ccc(C2=CN=C[N]2)cc1: N#Cc1ccc(-c2cnc[n-]2)cc1; 3.231
- N#CC1=CN=C[N]1: N#Cc1cnc[n-]1; 3.592